**Calculated conformers of Cc1cncc(NC[C@@]2(/C(=N/O)C(=O)O)CCCNCC2)c1N (isolated molecules, atoms numbered as in the SMILES, hydrogens last, from a machine-learned potential, ±0.4 kJ/mol)**

| conformer | shape | ΔE (kJ/mol) |
| --- | --- | --- |
| 1 | C5-C6-N7-C8 95°; C6-N7-C8-C9 171°; N7-C8-C9-C10 62°; C8-C9-C10-N11 29°; C10-N11-O12-H32 178° | 0.0 |
| 2 | C5-C6-N7-C8 -2°; C6-N7-C8-C9 -180°; N7-C8-C9-C10 -49°; C8-C9-C10-N11 98°; C10-N11-O12-H32 -175° | 1.9 |
| 3 | C5-C6-N7-C8 103°; C6-N7-C8-C9 170°; N7-C8-C9-C10 174°; C8-C9-C10-N11 94°; C10-N11-O12-H32 180° | 2.7 |
| 4 | C5-C6-N7-C8 -17°; C6-N7-C8-C9 -88°; N7-C8-C9-C10 171°; C8-C9-C10-N11 97°; C10-N11-O12-H32 -180° | 4.1 |
| 5 | C5-C6-N7-C8 98°; C6-N7-C8-C9 174°; N7-C8-C9-C10 59°; C8-C9-C10-N11 -129°; C10-N11-O12-H32 -180° | 4.2 |